Computed enthalpies of homolysis (gas phase, 298.15 K, machine-learned potential, ±0.017 eV):

CN(C)CS:

bond: radicals formed, enthalpy of homolysis (eV)
- C-H: [CH2]N(C)CS + [H], 4.053
- C-H: CN(C)[CH]S + [H], 3.961
- S-H: CN(C)C[S] + [H], 3.775
- C-N: [CH3] + C[N]CS, 3.481
- C-N: C[N]C + [CH2]S, 3.272
- C-S: [CH2]N(C)C + [SH], 2.974

CP(C)CS:

- C-H: [CH2]P(C)CS + [H], 4.208
- C-H: CP(C)[CH]S + [H], 3.923
- S-H: CP(C)C[S] + [H], 3.728
- C-P: [CH3] + C[P]CS, 3.218
- C-S: [CH2]P(C)C + [SH], 3.033
- C-P: C[P]C + [CH2]S, 2.914

CS:

- C-H: [CH2]S + [H], 4.112
- S-H: C[S] + [H], 3.734
- C-S: [CH3] + [SH], 3.224